## Computed effects of one substituent (isolated molecules, 298.15 K, ±2 kJ/mol)

### Bond dissociation enthalpy

substituent,molecule,product,bond dissociation enthalpy (kJ/mol)
H,CCc1cccc(C)c1,CCc1[c]c(C)ccc1 + [H],469.9
ethyl,CCCc1cccc(CC)c1,CCCc1[c]c(CC)ccc1 + [H],469.9
methoxymethyl,CCc1cccc(CCOC)c1,CCc1[c]c(CCOC)ccc1 + [H],470.5
hydroxy,CCc1cccc(CO)c1,CCc1[c]c(CO)ccc1 + [H],470.8
4-cyanophenyl,CCc1cccc(Cc2ccc(C#N)cc2)c1,CCc1[c]c(Cc2ccc(C#N)cc2)ccc1 + [H],470.8
chloro,CCc1cccc(CCl)c1,CCc1[c]c(CCl)ccc1 + [H],472.6
methylsulfinyl,CCc1cccc(CS(C)=O)c1,CCc1[c]c(CS(C)=O)ccc1 + [H],473.7

substituent,molecule,product,bond dissociation enthalpy (kJ/mol)
fluoro,O=C(NCF)OCCl,O=[C]OCCl + [NH]CF,416.5
nitro,O=C(NC[N+](=O)[O-])OCCl,O=[C]OCCl + [NH]C[N+](=O)[O-],420.9
hydroxymethyl,O=C(NCCO)OCCl,O=[C]OCCl + [NH]CCO,421.3
bromo,O=C(NCBr)OCCl,O=[C]OCCl + [NH]CBr,425.1
methyl,CCNC(=O)OCCl,CC[NH] + O=[C]OCCl,425.2
H,CNC(=O)OCCl,C[NH] + O=[C]OCCl,425.9
acetyl,CC(=O)CNC(=O)OCCl,CC(=O)C[NH] + O=[C]OCCl,426.5
carbamoyl,NC(=O)CNC(=O)OCCl,[NH]CC(N)=O + O=[C]OCCl,426.7
cyclopropyl,O=C(NCC1CC1)OCCl,O=[C]OCCl + [NH]CC1CC1,426.8
formyl,O=CCNC(=O)OCCl,[NH]CC=O + O=[C]OCCl,426.9
aminomethyl,NCCNC(=O)OCCl,[NH]CCN + O=[C]OCCl,427.1
ethyl,CCCNC(=O)OCCl,CCC[NH] + O=[C]OCCl,427.7
hydroxy,O=C(NCO)OCCl,O=[C]OCCl + [NH]CO,427.8
vinyl,C=CCNC(=O)OCCl,C=CC[NH] + O=[C]OCCl,428.3
cyano,N#CCNC(=O)OCCl,N#CC[NH] + O=[C]OCCl,428.4
carboxy,O=C(O)CNC(=O)OCCl,[NH]CC(=O)O + O=[C]OCCl,428.8
chloro,O=C(NCCl)OCCl,O=[C]OCCl + [NH]CCl,429.5
ethynyl,C#CCNC(=O)OCCl,C#CC[NH] + O=[C]OCCl,429.7
mercapto,O=C(NCS)OCCl,O=[C]OCCl + [NH]CS,430.9
trifluoromethyl,O=C(NCC(F)(F)F)OCCl,O=[C]OCCl + [NH]CC(F)(F)F,432.3
methoxycarbonyl,COC(=O)CNC(=O)OCCl,COC(=O)C[NH] + O=[C]OCCl,432.3
acetoxy,CC(=O)OCNC(=O)OCCl,CC(=O)OC[NH] + O=[C]OCCl,433.3
methylsulfonyl,CS(=O)(=O)CNC(=O)OCCl,CS(=O)(=O)C[NH] + O=[C]OCCl,433.4
phenyl,O=C(NCc1ccccc1)OCCl,O=[C]OCCl + [NH]Cc1ccccc1,434.2
methylthio,CSCNC(=O)OCCl,CSC[NH] + O=[C]OCCl,434.4
isopropyl,CC(C)CNC(=O)OCCl,CC(C)C[NH] + O=[C]OCCl,434.6
tert-butyl,CC(C)(C)CNC(=O)OCCl,CC(C)(C)C[NH] + O=[C]OCCl,434.8
dimethylamino,CN(C)CNC(=O)OCCl,CN(C)C[NH] + O=[C]OCCl,435.0
amino,NCNC(=O)OCCl,[NH]CN + O=[C]OCCl,435.0
methoxy,COCNC(=O)OCCl,COC[NH] + O=[C]OCCl,437.0
benzyl,O=C(NCCc1ccccc1)OCCl,O=[C]OCCl + [NH]CCc1ccccc1,437.6
acetamido,CC(=O)NCNC(=O)OCCl,CC(=O)NC[NH] + O=[C]OCCl,442.9

### Proton affinity

substituent,molecule,product,proton affinity (kJ/mol)
nitro,O=[N+]([O-])c1cccnc1S,O=[N+]([O-])c1ccc[nH+]c1S,870.3
difluoromethyl,FC(F)c1cccnc1S,FC(F)c1ccc[nH+]c1S,900.4
chloro,Sc1ncccc1Cl,Sc1[nH+]cccc1Cl,904.0
4-nitrophenyl,O=[N+]([O-])c1ccc(-c2cccnc2S)cc1,O=[N+]([O-])c1ccc(-c2ccc[nH+]c2S)cc1,911.2
H,Sc1ccccn1 (2-mercaptopyridine),Sc1cccc[nH+]1,919.9
chloromethyl,Sc1ncccc1CCl,Sc1[nH+]cccc1CCl,920.0
ethynyl,C#Cc1cccnc1S,C#Cc1ccc[nH+]c1S,920.9
methyl,Cc1cccnc1S,Cc1ccc[nH+]c1S,928.9
acetamido,CC(=O)Nc1cccnc1S,CC(=O)Nc1ccc[nH+]c1S,929.7
isopropyl,CC(C)c1cccnc1S,CC(C)c1ccc[nH+]c1S,935.2
hydroxymethyl,OCc1cccnc1S,OCc1ccc[nH+]c1S,936.1
tert-butyl,CC(C)(C)c1cccnc1S,CC(C)(C)c1ccc[nH+]c1S,936.4
dihydroxyboryl,OB(O)c1cccnc1S,OB(O)c1ccc[nH+]c1S,938.3
cyclopropyl,Sc1ncccc1C1CC1,Sc1[nH+]cccc1C1CC1,939.1